# Conformers of C=CN1[C@@H](/C=N\O)N[C@@H]2S[C@@H](N(C)C)OC[C@@H]21, computed (isolated molecules, atoms numbered as in the SMILES, hydrogens last, machine-learned potential, ±0.4 kJ/mol)

conformer: shape | energy above the lowest (kJ/mol)
1: C1-C2-N3-C4 -165°; N3-C4-C5-N6 -96°; C5-N6-O7-H23 -177°; S10-C11-N12-C13 -160°; N8 on C9 axial; N12 on C11 equatorial; N3 on C17 equatorial | 0.0
2: C1-C2-N3-C4 -9°; N3-C4-C5-N6 -127°; C5-N6-O7-H23 -180°; S10-C11-N12-C13 -160°; N8 on C9 axial; N12 on C11 equatorial; N3 on C17 equatorial | 0.3
3: C1-C2-N3-C4 -159°; N3-C4-C5-N6 -97°; C5-N6-O7-H23 -177°; S10-C11-N12-C13 -161° | 1.6
4: C1-C2-N3-C4 -9°; N3-C4-C5-N6 -126°; C5-N6-O7-H23 180°; S10-C11-N12-C13 62°; N8 on C9 axial; N12 on C11 equatorial; N3 on C17 equatorial | 4.6
5: C1-C2-N3-C4 164°; N3-C4-C5-N6 -105°; C5-N6-O7-H23 -178°; S10-C11-N12-C13 -162° | 4.9